Geometry (computed, gas phase, Å, at the energy minimum):

CN(C)[C@@]1(C#N)C[C@]([C@@H](O)[C@@H]2CCNCOC2)([N+](=O)[O-])CCS1, C14H24N4O4S:

47
CN(C)[C@@]1(C#N)C[C@]([C@@H](O)[C@@H]2CCNCOC2)([N+](=O)[O-])CCS1 C14H24N4O4S
C -3.517 -3.095 1.230
N -2.324 -2.269 1.044
C -1.645 -2.117 2.331
C -2.616 -0.992 0.392
C -3.617 -0.225 1.177
N -4.374 0.321 1.862
C -1.379 -0.085 0.222
C -0.432 -0.462 -0.922
C 1.043 -0.281 -0.465
O 1.974 -0.789 -1.393
C 1.431 1.130 0.028
C 1.781 2.099 -1.105
C 2.409 3.422 -0.662
N 3.738 3.279 -0.084
C 3.766 3.018 1.321
O 2.751 2.141 1.801
C 2.570 0.968 1.041
N -0.642 0.482 -2.114
O -1.324 1.480 -2.004
O -0.023 0.181 -3.134
C -0.640 -1.884 -1.429
C -2.014 -2.139 -2.039
S -3.375 -1.224 -1.252
H -3.202 -4.062 1.614
H -4.021 -3.240 0.279
H -4.226 -2.649 1.939
H -0.637 -1.731 2.204
H -1.562 -3.102 2.782
H -2.195 -1.467 3.025
H -1.742 0.924 0.051
H -0.821 -0.062 1.156
H 1.112 -0.957 0.393
H 1.752 -0.433 -2.261
H 0.594 1.548 0.594
H 0.892 2.339 -1.690
H 2.489 1.616 -1.785
H 1.774 3.927 0.067
H 2.475 4.071 -1.536
H 4.276 2.597 -0.598
H 4.755 2.625 1.570
H 3.592 3.936 1.880
H 2.307 0.182 1.751
H 3.493 0.661 0.538
H 0.122 -2.122 -2.164
H -0.499 -2.535 -0.569
H -2.035 -1.820 -3.080
H -2.234 -3.204 -2.004

Rotational constants (GHz): 0.428, 0.154, 0.139

C(=CCC1CC1)=C[C@@H]1CO1, C9H12O:

22
C(=CCC1CC1)=C[C@@H]1CO1 C9H12O
C -0.172 0.341 1.050
C 0.673 0.092 0.084
C 0.266 -0.224 -1.331
C 0.725 -1.597 -1.750
C 0.992 -1.875 -3.199
C 2.137 -1.782 -2.225
C -1.028 0.604 2.007
C -1.481 1.974 2.322
C -1.921 2.328 3.673
O -2.875 2.113 2.633
H 1.735 0.080 0.307
H 0.714 0.513 -2.005
H -0.816 -0.135 -1.426
H 0.306 -2.411 -1.173
H 0.859 -1.058 -3.893
H 0.737 -2.848 -3.588
H 2.762 -0.902 -2.275
H 2.654 -2.692 -1.962
H -1.442 -0.198 2.608
H -1.087 2.758 1.687
H -1.833 3.352 4.012
H -1.907 1.567 4.443

Rotational constants (GHz): 6.313, 0.385, 0.377

CN(C)CC(=O)Nc1c[nH]nc1OC(F)(F)F, C8H11F3N4O2:

28
CN(C)CC(=O)Nc1c[nH]nc1OC(F)(F)F C8H11F3N4O2
C 0.725 -1.369 1.994
N 1.107 0.032 1.869
C 2.226 0.329 2.749
C -0.027 0.895 2.149
C -1.001 0.983 0.986
O -2.162 1.321 1.128
N -0.439 0.688 -0.213
C -1.134 0.669 -1.413
C -2.440 1.020 -1.692
N -2.595 0.810 -3.023
N -1.498 0.352 -3.636
C -0.620 0.263 -2.657
O 0.680 -0.118 -2.909
C 0.945 -1.437 -2.763
F 0.741 -1.845 -1.503
F 2.217 -1.621 -3.056
F 0.204 -2.202 -3.548
H 0.429 -1.619 3.022
H 1.561 -2.002 1.706
H -0.112 -1.586 1.333
H 1.979 0.167 3.807
H 3.067 -0.313 2.491
H 2.531 1.366 2.618
H -0.600 0.586 3.032
H 0.335 1.909 2.332
H 0.522 0.376 -0.181
H -3.220 1.385 -1.054
H -3.423 0.961 -3.567

Rotational constants (GHz): 0.602, 0.358, 0.245

CC(C)(C)C(=O)/C=C/[C@@H](O)c1ccccc1, C14H18O2:

34
CC(C)(C)C(=O)/C=C/[C@@H](O)c1ccccc1 C14H18O2
C -2.559 2.492 2.541
C -1.309 1.640 2.372
C -0.152 2.251 3.168
C -1.583 0.215 2.865
C -0.920 1.587 0.896
O -1.555 2.181 0.047
C 0.273 0.770 0.536
C 0.651 0.654 -0.738
C 1.814 -0.158 -1.207
O 2.474 -0.703 -0.075
C 1.357 -1.239 -2.164
C 1.731 -1.207 -3.504
C 1.309 -2.207 -4.377
C 0.515 -3.246 -3.909
C 0.139 -3.282 -2.568
C 0.554 -2.282 -1.701
H -2.393 3.505 2.177
H -2.829 2.538 3.596
H -3.395 2.074 1.983
H 0.760 1.660 3.086
H 0.064 3.263 2.824
H -0.425 2.302 4.222
H -1.895 0.248 3.910
H -0.699 -0.418 2.799
H -2.382 -0.250 2.287
H 0.833 0.268 1.311
H 0.079 1.164 -1.505
H 2.494 0.508 -1.752
H 3.118 -1.339 -0.394
H 2.355 -0.400 -3.866
H 1.605 -2.175 -5.416
H 0.190 -4.025 -4.584
H -0.482 -4.088 -2.203
H 0.262 -2.301 -0.659

Rotational constants (GHz): 1.180, 0.222, 0.216

O=C(Nc1cncnc1)c1cc[nH]n1, C8H7N5O:

21
O=C(Nc1cncnc1)c1cc[nH]n1 C8H7N5O
O -1.308 1.344 -0.600
C -0.866 0.389 0.009
N 0.414 -0.077 -0.085
C 1.446 0.427 -0.877
C 1.342 1.523 -1.736
N 2.388 1.932 -2.458
C 3.523 1.256 -2.324
N 3.732 0.200 -1.535
C 2.689 -0.202 -0.820
C -1.703 -0.394 0.950
C -3.057 -0.174 1.259
C -3.359 -1.157 2.171
N -2.225 -1.877 2.350
N -1.202 -1.433 1.617
H 0.620 -0.880 0.491
H 0.416 2.065 -1.837
H 4.365 1.593 -2.913
H 2.838 -1.059 -0.172
H -3.697 0.592 0.866
H -4.265 -1.398 2.696
H -2.089 -2.671 2.948

Rotational constants (GHz): 2.446, 0.329, 0.290

OCC/C=C/C=N/S, C5H9NOS:

17
OCC/C=C/C=N/S C5H9NOS
O 0.181 -1.798 2.054
C -0.927 -2.149 1.248
C -1.547 -0.936 0.560
C -0.591 -0.319 -0.407
C 0.021 0.860 -0.223
C 0.970 1.399 -1.178
N 1.523 2.536 -0.959
S 2.620 3.070 -2.137
H 0.788 -1.285 1.514
H -1.652 -2.608 1.916
H -0.643 -2.895 0.497
H -1.836 -0.209 1.319
H -2.450 -1.259 0.037
H -0.355 -0.895 -1.299
H -0.184 1.465 0.652
H 1.181 0.801 -2.069
H 2.899 4.223 -1.524

Rotational constants (GHz): 5.786, 0.503, 0.482